Computed bond strengths (gas phase, 298.15 K, ±0.03 eV)

COCC(c1ccccc1)c1ccc(OC)cc1:

| bond | radicals formed | bond dissociation enthalpy (eV) |
| --- | --- | --- |
| C-O | [CH3] (methyl radical) + COc1ccc(C(C[O])c2ccccc2)cc1 | 3.631 |
| C-O | C[O] (methoxy radical) + [CH2]C(c1ccccc1)c1ccc(OC)cc1 | 3.734 |
| C-C | [CH2]OC + COc1ccc([CH]c2ccccc2)cc1 | 2.949 |
| C-C | COC[CH]c1ccc(OC)cc1 + [c]1ccccc1 (phenyl radical) | 3.928 |
| C-C | COC[CH]c1ccccc1 + COc1cc[c]cc1 | 3.959 |
| C-O | COCC(c1cc[c]cc1)c1ccccc1 + C[O] (methoxy radical) | 4.414 |
| C-O | COCC(c1ccccc1)c1ccc([O])cc1 + [CH3] (methyl radical) | 2.751 |
| C-H | [CH2]OCC(c1ccccc1)c1ccc(OC)cc1 + [H] (hydrogen atom) | 4.176 |
| C-H | CO[CH]C(c1ccccc1)c1ccc(OC)cc1 + [H] (hydrogen atom) | 4.120 |
| C-H | COC[C](c1ccccc1)c1ccc(OC)cc1 + [H] (hydrogen atom) | 3.645 |
| C-H | COCC(c1[c]cccc1)c1ccc(OC)cc1 + [H] (hydrogen atom) | 4.848 |
| C-H | COCC(c1c[c]ccc1)c1ccc(OC)cc1 + [H] (hydrogen atom) | 4.874 |
| C-H | COCC(c1cc[c]cc1)c1ccc(OC)cc1 + [H] (hydrogen atom) | 4.892 |
| C-H | COCC(c1[c]cc(OC)cc1)c1ccccc1 + [H] (hydrogen atom) | 4.854 |
| C-H | COCC(c1c[c]c(OC)cc1)c1ccccc1 + [H] (hydrogen atom) | 4.871 |
| C-H | [CH2]Oc1ccc(C(COC)c2ccccc2)cc1 + [H] (hydrogen atom) | 4.227 |

COCC(c1ccccc1)c1ccncc1:

| bond | radicals formed | bond dissociation enthalpy (eV) |
| --- | --- | --- |
| C-O | [CH3] (methyl radical) + [O]CC(c1ccccc1)c1ccncc1 | 3.644 |
| C-O | C[O] (methoxy radical) + [CH2]C(c1ccccc1)c1ccncc1 | 3.745 |
| C-C | [CH2]OC + [CH](c1ccccc1)c1ccncc1 | 2.990 |
| C-C | COC[CH]c1ccncc1 + [c]1ccccc1 (phenyl radical) | 3.974 |
| C-C | COC[CH]c1ccccc1 + [c]1ccncc1 | 3.924 |
| C-H | [CH2]OCC(c1ccccc1)c1ccncc1 + [H] (hydrogen atom) | 4.177 |
| C-H | CO[CH]C(c1ccccc1)c1ccncc1 + [H] (hydrogen atom) | 4.117 |
| C-H | COC[C](c1ccccc1)c1ccncc1 + [H] (hydrogen atom) | 3.676 |
| C-H | COCC(c1[c]cccc1)c1ccncc1 + [H] (hydrogen atom) | 4.850 |
| C-H | COCC(c1c[c]ccc1)c1ccncc1 + [H] (hydrogen atom) | 4.881 |
| C-H | COCC(c1cc[c]cc1)c1ccncc1 + [H] (hydrogen atom) | 4.899 |
| C-H | COCC(c1[c]cncc1)c1ccccc1 + [H] (hydrogen atom) | 4.877 |
| C-H | COCC(c1c[c]ncc1)c1ccccc1 + [H] (hydrogen atom) | 4.642 |

COCCc1ccccc1:

| bond | radicals formed | bond dissociation enthalpy (eV) |
| --- | --- | --- |
| C-O | [CH3] (methyl radical) + [O]CCc1ccccc1 | 3.631 |
| C-O | C[O] (methoxy radical) + [CH2]Cc1ccccc1 | 3.749 |
| C-C | [CH2]OC + [CH2]c1ccccc1 (benzyl radical) | 3.241 |
| C-C | [CH2]COC + [c]1ccccc1 (phenyl radical) | 4.489 |
| C-H | [CH2]OCCc1ccccc1 + [H] (hydrogen atom) | 4.174 |
| C-H | CO[CH]Cc1ccccc1 + [H] (hydrogen atom) | 4.132 |
| C-H | COC[CH]c1ccccc1 + [H] (hydrogen atom) | 3.871 |
| C-H | COCCc1[c]cccc1 + [H] (hydrogen atom) | 4.882 |
| C-H | COCCc1c[c]ccc1 + [H] (hydrogen atom) | 4.880 |
| C-H | COCCc1cc[c]cc1 + [H] (hydrogen atom) | 4.895 |

COc1ccc(C(C(N)=O)c2ccccc2)cc1:

| bond | radicals formed | bond dissociation enthalpy (eV) |
| --- | --- | --- |
| C-O | [CH3] (methyl radical) + NC(=O)C(c1ccccc1)c1ccc([O])cc1 | 2.791 |
| C-O | C[O] (methoxy radical) + NC(=O)C(c1cc[c]cc1)c1ccccc1 | 4.428 |
| C-C | COc1cc[c]cc1 + NC(=O)[CH]c1ccccc1 | 3.916 |
| C-C | COc1ccc([CH]c2ccccc2)cc1 + N[C]=O | 2.966 |
| C-N | COc1ccc(C([C]=O)c2ccccc2)cc1 + [NH2] (amino radical) | 4.300 |
| C-C | COc1ccc([CH]C(N)=O)cc1 + [c]1ccccc1 (phenyl radical) | 3.700 |
| C-H | [CH2]Oc1ccc(C(C(N)=O)c2ccccc2)cc1 + [H] (hydrogen atom) | 4.239 |
| C-H | COc1[c]cc(C(C(N)=O)c2ccccc2)cc1 + [H] (hydrogen atom) | 4.882 |
| C-H | COc1c[c]c(C(C(N)=O)c2ccccc2)cc1 + [H] (hydrogen atom) | 4.886 |
| C-H | COc1ccc([C](C(N)=O)c2ccccc2)cc1 + [H] (hydrogen atom) | 3.526 |
| N-H | COc1ccc(C(C([NH])=O)c2ccccc2)cc1 + [H] (hydrogen atom) | 4.892 |
| C-H | COc1ccc(C(C(N)=O)c2[c]cccc2)cc1 + [H] (hydrogen atom) | 4.894 |
| C-H | COc1ccc(C(C(N)=O)c2c[c]ccc2)cc1 + [H] (hydrogen atom) | 4.882 |
| C-H | COc1ccc(C(C(N)=O)c2cc[c]cc2)cc1 + [H] (hydrogen atom) | 4.897 |

CP(C)C(Cl)c1ccccc1:

| bond | radicals formed | bond dissociation enthalpy (eV) |
| --- | --- | --- |
| C-P | [CH3] (methyl radical) + C[P]C(Cl)c1ccccc1 | 3.270 |
| C-P | C[P]C + Cl[CH]c1ccccc1 | 2.604 |
| C-Cl | CP(C)[CH]c1ccccc1 + [Cl] (chlorine atom) | 3.063 |
| C-C | CP(C)[CH]Cl + [c]1ccccc1 (phenyl radical) | 4.225 |
| C-H | [CH2]P(C)C(Cl)c1ccccc1 + [H] (hydrogen atom) | 4.244 |
| C-H | CP(C)[C](Cl)c1ccccc1 + [H] (hydrogen atom) | 3.675 |
| C-H | CP(C)C(Cl)c1[c]cccc1 + [H] (hydrogen atom) | 4.916 |
| C-H | CP(C)C(Cl)c1c[c]ccc1 + [H] (hydrogen atom) | 4.891 |
| C-H | CP(C)C(Cl)c1cc[c]cc1 + [H] (hydrogen atom) | 4.898 |

CS(=O)(=O)C(CC(=O)O)c1ccccc1:

| bond | radicals formed | bond dissociation enthalpy (eV) |
| --- | --- | --- |
| C-S | [CH3] (methyl radical) + O=C(O)CC(c1ccccc1)[S](=O)=O | 3.176 |
| C-S | C[S](=O)=O + O=C(O)C[CH]c1ccccc1 | 2.674 |
| C-C | CS(=O)(=O)[CH]c1ccccc1 + [CH2]C(=O)O | 3.369 |
| C-C | [CH2]C(c1ccccc1)S(C)(=O)=O + O=[C]O | 4.037 |
| C-O | CS(=O)(=O)C(C[C]=O)c1ccccc1 + [OH] (hydroxyl radical) | 4.764 |
| C-C | CS(=O)(=O)[CH]CC(=O)O + [c]1ccccc1 (phenyl radical) | 4.520 |
| C-H | [CH2]S(=O)(=O)C(CC(=O)O)c1ccccc1 + [H] (hydrogen atom) | 4.546 |
| C-H | CS(=O)(=O)[C](CC(=O)O)c1ccccc1 + [H] (hydrogen atom) | 3.925 |
| C-H | CS(=O)(=O)C([CH]C(=O)O)c1ccccc1 + [H] (hydrogen atom) | 4.146 |
| O-H | CS(=O)(=O)C(CC([O])=O)c1ccccc1 + [H] (hydrogen atom) | 4.797 |
| C-H | CS(=O)(=O)C(CC(=O)O)c1[c]cccc1 + [H] (hydrogen atom) | 4.921 |
| C-H | CS(=O)(=O)C(CC(=O)O)c1c[c]ccc1 + [H] (hydrogen atom) | 4.897 |
| C-H | CS(=O)(=O)C(CC(=O)O)c1cc[c]cc1 + [H] (hydrogen atom) | 4.902 |

CS(=O)(=O)C(c1ccccc1)c1ccc(F)cc1:

| bond | radicals formed | bond dissociation enthalpy (eV) |
| --- | --- | --- |
| C-S | [CH3] (methyl radical) + O=[S](=O)C(c1ccccc1)c1ccc(F)cc1 | 3.076 |
| C-S | C[S](=O)=O + Fc1ccc([CH]c2ccccc2)cc1 | 2.322 |
| C-C | CS(=O)(=O)[CH]c1ccc(F)cc1 + [c]1ccccc1 (phenyl radical) | 3.992 |
| C-C | CS(=O)(=O)[CH]c1ccccc1 + Fc1cc[c]cc1 | 4.022 |
| C-F | CS(=O)(=O)C(c1cc[c]cc1)c1ccccc1 + [F] (fluorine atom) | 5.488 |
| C-H | [CH2]S(=O)(=O)C(c1ccccc1)c1ccc(F)cc1 + [H] (hydrogen atom) | 4.524 |
| C-H | CS(=O)(=O)[C](c1ccccc1)c1ccc(F)cc1 + [H] (hydrogen atom) | 3.794 |
| C-H | CS(=O)(=O)C(c1[c]cccc1)c1ccc(F)cc1 + [H] (hydrogen atom) | 4.855 |
| C-H | CS(=O)(=O)C(c1c[c]ccc1)c1ccc(F)cc1 + [H] (hydrogen atom) | 4.894 |
| C-H | CS(=O)(=O)C(c1cc[c]cc1)c1ccc(F)cc1 + [H] (hydrogen atom) | 4.900 |
| C-H | CS(=O)(=O)C(c1[c]cc(F)cc1)c1ccccc1 + [H] (hydrogen atom) | 4.904 |
| C-H | CS(=O)(=O)C(c1c[c]c(F)cc1)c1ccccc1 + [H] (hydrogen atom) | 5.004 |

CS(=O)Cc1ccccc1:

| bond | radicals formed | bond dissociation enthalpy (eV) |
| --- | --- | --- |
| C-S | [CH3] (methyl radical) + O=[S]Cc1ccccc1 | 2.393 |
| C-S | C[S]=O + [CH2]c1ccccc1 (benzyl radical) | 1.873 |
| C-C | [CH2]S(C)=O + [c]1ccccc1 (phenyl radical) | 4.505 |
| C-H | [CH2]S(=O)Cc1ccccc1 + [H] (hydrogen atom) | 4.397 |
| C-H | CS(=O)[CH]c1ccccc1 + [H] (hydrogen atom) | 3.943 |
| C-H | CS(=O)Cc1[c]cccc1 + [H] (hydrogen atom) | 4.875 |
| C-H | CS(=O)Cc1c[c]ccc1 + [H] (hydrogen atom) | 4.886 |
| C-H | CS(=O)Cc1cc[c]cc1 + [H] (hydrogen atom) | 4.894 |